## Calculated acidities (isolated molecules, 298.15 K, machine-learned potential, ±0.5 kcal/mol)

### CC#CC=CC=NO

ion formed: atom; deprotonation enthalpy (kcal/mol)
CC#CC=CC=N[O-]: O; 351.0

### O=C(CO)NCCl

O=C(CO)[N-]CCl: N; 339.3
O=C(C[O-])NCCl: O; 352.2

### COCC(N)CC(=O)O

COCC(N)CC(=O)[O-]: O; 341.6
COCC(N)[CH-]C(=O)O: C; 365.2

### COCNC(=O)CO

COC[N-]C(=O)CO: N; 347.7
COCNC(=O)C[O-]: O; 356.9
COCNC(=O)[CH-]O: C; 370.0

### OCc1cn[nH]c1

OCc1cn[n-]c1: N; 347.9
[O-]Cc1cn[nH]c1: O; 371.7

### O=C(CCCl)C(O)S

O=C(CCCl)C(O)[S-]: S; 329.5
O=C([CH-]CCl)C(O)S: C; 338.6
O=C(CCCl)[C-](O)S: C; 345.0

### CS(=O)(=O)C1CCSC1

CS(=O)(=O)[C-]1CCSC1: C; 359.5
[CH2-]S(=O)(=O)C1CCSC1: C; 360.6